**Calculated conformers of C#C/C=C/C=C/C=C\c1ccco1 (gas phase, atoms numbered as in the SMILES, hydrogens last, ±0.4 kJ/mol)**

conformer: shape | energy above the lowest (kJ/mol)
1: C3-C4-C5-C6 180°; C5-C6-C7-C8 -180°; C7-C8-C9-C10 180° | 0.00
2: C3-C4-C5-C6 -180°; C5-C6-C7-C8 -175°; C7-C8-C9-C10 24° | 5.13
3: C3-C4-C5-C6 21°; C5-C6-C7-C8 180°; C7-C8-C9-C10 180° | 13.44
4: C3-C4-C5-C6 23°; C5-C6-C7-C8 -173°; C7-C8-C9-C10 24° | 18.43
5: C3-C4-C5-C6 -179°; C5-C6-C7-C8 37°; C7-C8-C9-C10 -179° | 22.71